# Calculated electron affinities of radicals (gas phase, 298.15 K, ±0.5 kcal/mol)

| radical | anion | electron affinity (kcal/mol) |
| --- | --- | --- |
| [NH]CC1CCCC(C(N)=O)N1 | [NH-]CC1CCCC(C(N)=O)N1 | 30.7 |
| C=CCOC(=O)[CH]C | C=CCOC(=O)[CH-]C | 36.3 |
| NCC1CCCC(C(N)=O)[N]1 | NCC1CCCC(C(N)=O)[N-]1 | 38.9 |
| [NH]C(=O)C1CCCC(CN)N1 | [NH-]C(=O)C1CCCC(CN)N1 | 69.2 |